# Calculated conformers of CC(C)(C)CSSCC(N)=O (isolated molecules, atoms numbered as in the SMILES, hydrogens last, ±0.4 kJ/mol)

conformer: shape | ΔE (kJ/mol)
- 1: C1-C2-C5-S6 -65°; C2-C5-S6-S7 120°; C5-S6-S7-C8 -89°; S6-S7-C8-C9 -56°; S7-C8-C9-N10 -41° | 0.00
- 2: C1-C2-C5-S6 -61°; C2-C5-S6-S7 -92°; C5-S6-S7-C8 -84°; S6-S7-C8-C9 -62°; S7-C8-C9-N10 -33° | 0.30
- 3: C1-C2-C5-S6 -62°; C2-C5-S6-S7 179°; C5-S6-S7-C8 -83°; S6-S7-C8-C9 -63°; S7-C8-C9-N10 -34° | 1.21
- 4: C1-C2-C5-S6 -59°; C2-C5-S6-S7 -167°; C5-S6-S7-C8 80°; S6-S7-C8-C9 58°; S7-C8-C9-N10 40° | 1.25
- 5: C1-C2-C5-S6 -62°; C2-C5-S6-S7 -93°; C5-S6-S7-C8 -94°; S6-S7-C8-C9 67°; S7-C8-C9-N10 -96° | 2.61